Calculated positions (pm), a relaxed molecule. Atoms in the order of the SMILES, hydrogens last

atom,x (pm),y (pm),z (pm)
N1,533.0,-316.9,-35.4
C2,430.2,-264.3,-44.8
C3,303.0,-199.1,-56.4
C4,239.4,-192.0,-180.2
C5,116.2,-128.8,-190.6
C6,54.9,-72.4,-78.9
C7,-77.9,-3.5,-90.9
C8,-182.3,-35.9,14.6
C9,-190.1,90.0,60.3
C10,-268.9,156.1,164.3
C11,-301.2,298.9,154.8
O12,-198.4,254.0,242.7
C13,-86.0,143.6,-35.7
C14,119.6,-80.6,44.7
C15,242.7,-143.0,56.5
H16,286.5,-235.6,-267.1
H17,67.0,-123.2,-286.8
H18,-114.5,-11.6,-193.2
H19,-231.4,-128.5,41.2
H20,-335.0,92.6,222.2
H21,-266.5,354.9,68.9
H22,-390.5,336.0,203.4
H23,-121.0,217.2,-108.1
H24,6.1,178.7,10.5
H25,72.6,-37.8,132.4
H26,292.4,-149.1,152.2

SMILES: N#Cc1ccc([C@H]2C=C([C@@H]3CO3)C2)cc1